# Reaction enthalpies from bond strengths (calculated, gas phase, 298.15 K, bond dissociation enthalpies in kcal/mol, ±0.5 kcal/mol)

COC(=O)c1nc(N)cs1 + N → CN + Nc1csc(C(=O)O)n1: ΔH -0.3 kcal/mol
  broken: C-O in COC(=O)c1nc(N)cs1 88.8, N-H in N 107.2
  formed: C-N in CN 84.2, O-H in Nc1csc(C(=O)O)n1 112.1

CC(=O)NCC(=O)C=CCCO + N → CC(=O)NCC(=O)C=CN + CCO: ΔH -3.8 kcal/mol
  broken: C-C in CC(=O)NCC(=O)C=CCCO 103.8, N-H in N 107.2
  formed: C-N in CC(=O)NCC(=O)C=CN 112.9, C-H in CCO 101.9